**Calculated geometry and vibrations of C#CCCSSCc1cccs1, C9H10S3 (gas phase, Å, at the energy minimum)**

22
C#CCCSSCc1cccs1 C9H10S3
C 3.46 0.91 -1.25
C 2.73 1.06 -0.31
C 1.84 1.20 0.84
C 1.25 -0.15 1.23
S 0.12 -0.06 2.66
S -1.31 1.26 2.08
C -2.51 0.21 1.19
C -1.94 -0.45 -0.02
C -1.52 0.13 -1.19
C -0.93 -0.80 -2.09
C -0.92 -2.07 -1.59
S -1.62 -2.14 -0.03
H 4.10 0.79 -2.09
H 1.03 1.88 0.60
H 2.38 1.62 1.69
H 2.03 -0.83 1.57
H 0.74 -0.61 0.39
H -2.92 -0.52 1.88
H -3.31 0.90 0.91
H -1.61 1.19 -1.38
H -0.54 -0.54 -3.05
H -0.55 -2.97 -2.05

Vibrational wavenumbers, cm⁻¹: 18, 45, 55, 63, 92, 135, 173, 185, 222, 288, 324, 334, 351, 462, 494, 525, 563, 599, 642, 652, 690, 710, 719, 735, 759, 760, 844, 867, 883, 918, 956, 994, 1055, 1059, 1095, 1132, 1173, 1207, 1246, 1260, 1292, 1310, 1355, 1394, 1460, 1465, 1472, 1487, 1572, 2174, 3051, 3054, 3062, 3096, 3119, 3133, 3207, 3226, 3256, 3463
Zero-point energy: 102.8 kcal/mol
Entropy at 298.15 K (vibrations below 60 cm^-1 counted as 60): 488.8 J/(mol K)
Rotational constants (GHz): 0.696, 0.577, 0.393